Proton affinities (computed, isolated molecules, 298.15 K, ±2 kJ/mol)

C=C(C)C=CCN(C)C:

ion formed: atom, proton affinity (kJ/mol)
- C=C(C)C=CC[NH+](C)C: N, 967

C=C(C)C=CCS:

- C=C(C)C=CC[SH2+]: S, 803

C=C(C)CC=CC(=O)OC:

- C=C(C)CC=CC(=[OH+])OC: O, 866